## Calculated conformers (isolated molecules, atoms numbered as in the SMILES, hydrogens last, machine-learned potential, ±0.1 kcal/mol)

### CC(=O)c1nnc(NO)nc1F

| conformer | shape | relative energy (kcal/mol) |
| --- | --- | --- |
| 1 | C1-C2-C4-N5 1°; N6-C7-N8-O9 15°; C7-N8-O9-H17 -11°; hydrogen bond O9-H···N6 1.97 Å | 0.00 |
| 2 | C1-C2-C4-N5 -155°; N6-C7-N8-O9 15°; C7-N8-O9-H17 -12°; hydrogen bond O9-H···N6 1.97 Å | 3.88 |

17
CC(=O)c1nnc(NO)nc1F conformer 1, 0.00 kcal/mol
C 1.1988 -2.6940 -0.7616
C 0.2163 -1.7502 -1.3958
O -0.3003 -1.9638 -2.4698
C -0.1090 -0.5047 -0.6302
N 0.5051 -0.3361 0.5313
N 0.2694 0.7369 1.2688
C -0.6103 1.6259 0.7963
N -0.9010 2.6682 1.6038
O -0.0399 2.8908 2.6812
N -1.2645 1.5652 -0.3798
C -1.0063 0.5030 -1.0703
F -1.6105 0.3958 -2.2260
H 1.3473 -3.5319 -1.4345
H 2.1410 -2.1860 -0.5657
H 0.8231 -3.0385 0.2002
H -1.1658 3.5342 1.1630
H 0.5067 2.0851 2.6891

17
CC(=O)c1nnc(NO)nc1F conformer 2, 3.88 kcal/mol
C 2.9356 -0.9293 -0.5722
C 1.7942 -0.2547 -1.2830
O 1.8585 0.0662 -2.4448
C 0.5206 0.0141 -0.5196
N -0.5843 0.1170 -1.2519
N -1.7433 0.3649 -0.6738
C -1.7599 0.5267 0.6562
N -2.9442 0.8795 1.1999
O -4.0791 0.7212 0.4005
N -0.7080 0.4147 1.4867
C 0.4026 0.1569 0.8771
F 1.4734 0.0339 1.6434
H 3.4184 -0.2256 0.1047
H 2.5890 -1.7703 0.0264
H 3.6506 -1.2617 -1.3174
H -3.1243 0.5931 2.1483
H -3.6997 0.5534 -0.4804

### ONc1ccnc2cccnc12

| conformer | shape | relative energy (kcal/mol) |
| --- | --- | --- |
| 1 | H13-O1-N2-C3 123°; O1-N2-C3-C4 -28° | 0.00 |
| 2 | H13-O1-N2-C3 60°; O1-N2-C3-C4 23° | 2.22 |
| 3 | H13-O1-N2-C3 61°; O1-N2-C3-C4 141°; hydrogen bond O1-H···N11 1.90 Å | 2.88 |

19
ONc1ccnc2cccnc12 conformer 1, 0.00 kcal/mol
O 2.3341 0.2247 -2.6202
N 1.9405 0.5122 -1.2943
C 0.5945 0.2902 -1.0720
C -0.3797 0.3849 -2.0359
C -1.7278 0.2257 -1.6562
N -2.1546 -0.0128 -0.4351
C -1.1926 -0.1308 0.5226
C -1.5738 -0.4132 1.8528
C -0.6020 -0.5589 2.8071
C 0.7527 -0.4310 2.4325
N 1.1504 -0.1598 1.2084
C 0.1876 -0.0007 0.2631
H 2.7115 1.0542 -2.9234
H 2.5202 -0.0061 -0.6467
H -0.1205 0.5703 -3.0662
H -2.4932 0.3042 -2.4189
H -2.6267 -0.5119 2.0750
H -0.8522 -0.7783 3.8347
H 1.5316 -0.5628 3.1728

19
ONc1ccnc2cccnc12 conformer 2, 2.22 kcal/mol
O -0.7816 -3.3591 -0.9343
N 0.0386 -2.3989 -0.3323
C -0.5369 -1.1765 -0.0969
C -1.8914 -0.9663 0.0300
C -2.3489 0.3282 0.3503
N -1.5878 1.3837 0.5414
C -0.2462 1.1884 0.3973
C 0.6332 2.2803 0.5669
C 1.9784 2.0843 0.3969
C 2.4467 0.8003 0.0469
N 1.6632 -0.2443 -0.1140
C 0.3315 -0.0555 0.0707
H -1.0563 -2.9886 -1.7838
H 0.9610 -2.3563 -0.7438
H -2.5909 -1.7795 -0.0859
H -3.4151 0.4875 0.4586
H 0.2139 3.2428 0.8230
H 2.6832 2.8939 0.5171
H 3.5055 0.6356 -0.1080

19
ONc1ccnc2cccnc12 conformer 3, 2.88 kcal/mol
O 2.1860 -2.0319 -0.6183
N 2.1859 -1.1806 0.5230
C 0.9597 -0.6230 0.8479
C 0.5472 -0.4873 2.1561
C -0.6423 0.2044 2.4424
N -1.4330 0.7496 1.5426
C -1.0357 0.6337 0.2465
C -1.8298 1.2288 -0.7604
C -1.4221 1.1572 -2.0643
C -0.2183 0.4869 -2.3670
N 0.5415 -0.0903 -1.4633
C 0.1432 -0.0307 -0.1614
H 1.8944 -1.4188 -1.3165
H 2.5654 -1.7443 1.2689
H 1.1275 -0.9138 2.9633
H -0.9597 0.2952 3.4741
H -2.7366 1.7343 -0.4611
H -1.9988 1.6037 -2.8607
H 0.1254 0.4269 -3.3917